**Isomers of C6H4FNO, computed (isolated molecules, 298.15 K, ±0.4 kcal/mol)**

isomer,relative enthalpy (kcal/mol)
O=Cc1ccncc1F,2.2
O=Cc1cnccc1F,0.0